Bond lengths and angles of N#CC[C@H](CCC(=O)O)C(=O)O, calculated (isolated molecules, atoms numbered as in the SMILES, hydrogens last):

{"bond": "N1#C2", "length_angstrom": 1.156}
{"bond": "C2-C3", "length_angstrom": 1.463}
{"bond": "C3-C4", "length_angstrom": 1.531}
{"bond": "C4-C5", "length_angstrom": 1.534}
{"bond": "C5-C6", "length_angstrom": 1.534}
{"bond": "C6-C7", "length_angstrom": 1.501}
{"bond": "C7=O8", "length_angstrom": 1.206}
{"bond": "C7-O9", "length_angstrom": 1.345}
{"bond": "C4-C10", "length_angstrom": 1.512}
{"bond": "C10=O11", "length_angstrom": 1.202}
{"bond": "C10-O12", "length_angstrom": 1.348}

{"angle": "N1-C2-C3", "value_degrees": 177.0}
{"angle": "C2-C3-C4", "value_degrees": 112.1}
{"angle": "C3-C4-C5", "value_degrees": 113.8}
{"angle": "C3-C4-C10", "value_degrees": 110.1}
{"angle": "C5-C4-C10", "value_degrees": 110.6}
{"angle": "C4-C5-C6", "value_degrees": 114.1}
{"angle": "C5-C6-C7", "value_degrees": 111.1}
{"angle": "C6-C7-O8", "value_degrees": 124.9}
{"angle": "C6-C7-O9", "value_degrees": 112.6}
{"angle": "O8-C7-O9", "value_degrees": 122.5}
{"angle": "C4-C10-O11", "value_degrees": 125.5}
{"angle": "C4-C10-O12", "value_degrees": 111.7}
{"angle": "O11-C10-O12", "value_degrees": 122.8}